**Enthalpies of isomers (computed, isolated molecules, 298.15 K)**

C8H9NO4S (±0.6 kcal/mol)

isomer                                enthalpy above the lowest of these (kcal/mol)
CS(=O)(=O)Cc1ccc([N+](=O)[O-])cc1     82.2
O=C(Cc1cccs1)C[C@@H](O)[N+](=O)[O-]   81.6
O=[N+]([O-])c1ccc(CC(O)(O)S)cc1       73.1
CC(=O)O[C@@H](Cc1cccs1)[N+](=O)[O-]   73.0
O=[N+]([O-])c1ccc(C(O)(O)CS)cc1       70.6
CS(=O)(=O)C[C@@](O)(C#N)c1ccco1       50.5
CS(=O)(=O)[C@@H]1NC(=O)[C@H]1c1ccco1  47.8
CS(=O)(=O)CC(=O)/N=C/c1ccco1          47.2
CC(=O)ON[C@@H](C(=O)O)c1cccs1         37.5
NC(=O)COC(=O)OCc1cccs1                4.9
O=C(O)CN[C@@H](C(=O)O)c1cccs1         3.3
O=C(O)C[C@@H](Nc1cccs1)C(=O)O         0.0

C9H10N2O2 (±0.6 kcal/mol)

isomer                       enthalpy above the lowest of these (kcal/mol)
C=Cc1cccc(NC[N+](=O)[O-])c1  80.9
COC(=O)c1nccc(C2CC2)n1       28.6
C=CCc1ccnc(C(=O)OC)n1        26.2
COC(=O)c1ccnc(C2CC2)n1       25.7
CC(=O)Nc1ncccc1[C@@H]1CO1    24.8
C=CCc1nccc(C(=O)OC)n1        22.9
C=CCc1nccc(OC(C)=O)n1        16.0
C=CCc1ccnc(OC(C)=O)n1        15.2
CC(=O)Cc1ccnc(C(C)=O)n1      11.9
O=C(O)Cc1ccnc(C2CC2)n1       11.3
CC(=O)Cc1nccc(C(C)=O)n1      8.8
NC(=O)CNc1cccc(C=O)c1        0.0

C8H9N3O2 (±0.6 kcal/mol)

isomer                         enthalpy above the lowest of these (kcal/mol)
N=C(Cc1ccc(N)cc1)[N+](=O)[O-]  90.8
C=Cc1cc(C(=O)OC)nc(N)n1        25.5
Nc1ccc(NC(=O)NC=O)cc1          0.0

C13H17N3O3S (±0.3 kcal/mol)

isomer                                           enthalpy above the lowest of these (kcal/mol)
CC(=O)N[C@@H](O)[C@@H]1OCC[C@@H]1S/C=C\c1cnccn1  2.0
CC(=O)N[C@@H](O)[C@@H]1OCC[C@H]1S/C=C\c1cnccn1   1.3
CC(=O)N[C@@H](O)[C@@H]1OCC[C@@H]1S/C=C/c1cnccn1  1.0
CC(=O)N[C@@H](O)[C@H]1OCC[C@@H]1S/C=C/c1cnccn1   0.0

C15H11NS (±0.3 kcal/mol)

isomer                        enthalpy above the lowest of these (kcal/mol)
C(=C/c1cccc2ccccc12)/c1cscn1  2.5
C(=C\c1cccc2ccccc12)/c1cscn1  0.0

C12H7FO (±0.6 kcal/mol)

isomer                    enthalpy above the lowest of these (kcal/mol)
C#Cc1oc(-c2ccccc2)cc1F    6.3
C#Cc1ccc(-c2ccc(F)cc2)o1  0.0

C10H18N4O2S2 (±0.3 kcal/mol)

isomer                                     enthalpy above the lowest of these (kcal/mol)
CNc1cc[nH]c1S[C@@H]1CCNC[C@@H]1S(N)(=O)=O  0.1
CNc1cc[nH]c1S[C@@H]1CCNC[C@H]1S(N)(=O)=O   0.0

C20H23N3O (±0.3 kcal/mol)

isomer                                 enthalpy above the lowest of these (kcal/mol)
Cc1cnn(C/C(=C/c2cccc3ccccc23)CCO)c1CN  1.3
Cc1cnn(C/C(=C\c2cccc3ccccc23)CCO)c1CN  0.0